Calculated vibrations (gas phase, harmonic)

**CC(=O)N/C=C\C=C/c1ccco1, C10H11NO2**

Vibrational wavenumbers, cm⁻¹: 22, 38, 43, 69, 74, 132, 151, 194, 229, 270, 385, 425, 478, 521, 554, 604, 606, 627, 675, 684, 748, 768, 770, 808, 823, 881, 901, 941, 963, 969, 991, 1002, 1031, 1048, 1058, 1106, 1157, 1187, 1241, 1252, 1258, 1293, 1320, 1385, 1406, 1430, 1454, 1476, 1494, 1505, 1542, 1595, 1666, 1691, 1770, 3055, 3132, 3144, 3161, 3184, 3229, 3246, 3258, 3270, 3293, 3662
Zero-point energy: 504 kJ/mol
Entropy at 298.15 K (vibrations below 60 cm^-1 counted as 60): 478.5 J/(mol K)
Rotational constants (GHz): 3.197, 0.257, 0.239

**CC(=O)N/C=C\C=C\c1ccco1, C10H11NO2**

Vibrational wavenumbers, cm⁻¹: 27, 38, 42, 48, 97, 143, 160, 174, 225, 301, 319, 433, 445, 463, 541, 603, 607, 624, 661, 680, 744, 775, 781, 810, 860, 879, 898, 946, 954, 978, 988, 1002, 1032, 1058, 1070, 1104, 1177, 1187, 1235, 1252, 1281, 1296, 1302, 1338, 1403, 1418, 1430, 1477, 1495, 1510, 1538, 1601, 1679, 1697, 1768, 3056, 3134, 3156, 3160, 3175, 3186, 3236, 3258, 3269, 3292, 3658
Zero-point energy: 503 kJ/mol
Entropy at 298.15 K (vibrations below 60 cm^-1 counted as 60): 480.2 J/(mol K)
Rotational constants (GHz): 2.279, 0.262, 0.235